Calculated reaction energies (gas phase, 298.15 K, ±3 kJ/mol)

reaction	heat of reaction (kJ/mol)
C=Cc1cncc(O)c1 + O → OCCc1cncc(O)c1	-30.5
C=Cc1cncc(O)c1 + ClCl → C=Cc1cnc(Cl)c(O)c1 + Cl	-137.6
C=Cc1cncc(O)c1 + Br → CC(Br)c1cncc(O)c1	-67.2
C=Cc1cncc(O)c1 + BrBr → Oc1cncc(C(Br)CBr)c1	-108.3
C=Cc1cncc(O)c1 + ClCl → C=Cc1cncc(O)c1Cl + Cl	-122.7
C=Cc1cncc(O)c1 + [H][H] → CCc1cncc(O)c1	-118.8
C=Cc1cncc(O)c1 + Cl → CC(Cl)c1cncc(O)c1	-58.1
C=Cc1cncc(O)c1 + O[N+](=O)[O-] → C=Cc1cnc([N+](=O)[O-])c(O)c1 + O	-137.6
OOCB(O)O + [H][H] → OCB(O)O + O	-330.6
OOCB(O)O + CSC → OCB(O)O + CS(C)=O	-202.9
OOCB(O)O + ClCl → OOC(Cl)B(O)O + Cl	-141.2
OOCB(O)O → O=CB(O)O + O	-233.1
CC(=O)CCOCCF + C#N → CC(O)(C#N)CCOCCF	-58.2
CC(=O)CCOCCF + C → CC=O + CCCOCCF	39.2
CC(=O)CCOCCF + O → CC(O)(O)CCOCCF	-32.8
CC(=O)CCOCCF + ClCl → CC(=O)CCOC(Cl)CF + Cl	-138.5
CC(=O)CCOCCF + CN → CN=C(C)CCOCCF + O	0.3
CC(=O)CCOCCF + CO → COC(C)(O)CCOCCF	-46.3
CC(=O)CCOCCF + [H][H] → CC(O)CCOCCF	-65.3
CC(=O)CCOCCF + C → CCOCCC(C)=O + CF	17.7
CC(=NO)C1CCSC1 + ClCl → CC(=NO)C1CSCC1Cl + Cl	-125.9
CC(=NO)C1CCSC1 + C → CC + ON=CC1CCSC1	31.5
CC(=NO)C1CCSC1 + C → CC1CCSC1 + CC=NO	26.7
CC(=NO)C1CCSC1 + OO → CC(=NO)C1CCS(=O)C1 + O	-220.7
CC(=NO)C1CCSC1 + [H][H] → CC(NO)C1CCSC1	-48.0
CC(=NO)C1CCSC1 + ClCl → ON=C(CCl)C1CCSC1 + Cl	-106.2
FC(F)(F)CNCS + C → CC(F)(F)F + CNCS	3.7
FC(F)(F)CNCS + ClCl → FC(F)(F)CNC(S)Cl + Cl	-127.7
FC(F)(F)CNCS + ClCl → FC(F)(F)C(Cl)NCS + Cl	-119.5
FC(F)(F)CNCS + C → CCNCS + FC(F)F	30.6
N#CCC1NC1O + ClCl → N#CCC1(Cl)NC1O + Cl	-122.6
N#CCC1NC1O + C → C#N + CCC1NC1O	37.7
N#CCC1NC1O → N#CCC1=CN1 + O	218.7
N#CCC1NC1O + O → NC(=O)CC1NC1O	-82.3
N#CCC1NC1O + ClCl → N#CC(Cl)C1NC1O + Cl	-98.4
N#CCC1NC1O → N#CCC1NC1=O + [H][H]	100.1
N#CCC1NC1O + C → CC#N + CC1NC1O	3.9
CP(C)C(O)(O)CCO → CP(C)C(O)(O)CC=O + [H][H]	76.9
CP(C)C(O)(O)CCO + C → CCC(O)(O)P(C)C + CO	35.1
CP(C)C(O)(O)CCO → C=CC(O)(O)P(C)C + O	43.2
CP(C)C(O)(O)CCO → CP(C)C(O)=CCO + O	55.5
CP(C)C(O)(O)CCO + ClCl → CP(C)C(O)(O)C(Cl)CO + Cl	-119.4
CP(C)C(O)(O)CCO + ClCl → CP(C)C(O)(O)CC(O)Cl + Cl	-141.9
CP(C)C(O)(O)CCO + C → CCCO + CP(C)C(O)O	40.2
C=COCCC(=O)O + CO → C=COCCC(=O)OC + O	-20.5
C=COCCC(=O)O + O → O=C(O)CCOCCO	-30.1
C=COCCC(=O)O + Cl → CC(Cl)OCCC(=O)O	-72.0
C=COCCC(=O)O + C → C=COC + CCC(=O)O	18.8
C=COCCC(=O)O + ClCl → C=COCC(Cl)C(=O)O + Cl	-101.4
C=COCCC(=O)O + BrBr → O=C(O)CCOC(Br)CBr	-116.3
C=COCCC(=O)O + C=CC=C → O=C(O)CCOC1CC=CCC1	-157.2
C=COCCC(=O)O + Br → CC(Br)OCCC(=O)O	-81.9
CC(O[N+](=O)[O-])C1CC1 + C → CC1CC1 + CCO[N+](=O)[O-]	26.8
CC(O[N+](=O)[O-])C1CC1 + ClCl → CC(O[N+](=O)[O-])C1(Cl)CC1 + Cl	-117.0
CC(O[N+](=O)[O-])C1CC1 + ClCl → CC(O[N+](=O)[O-])C1CC1Cl + Cl	-113.1
CC(O[N+](=O)[O-])C1CC1 + O → CC(O)C1CC1 + O[N+](=O)[O-]	22.7
CC(O[N+](=O)[O-])C1CC1 + [H][H] → CCCC(C)O[N+](=O)[O-]	-151.8
CC(O[N+](=O)[O-])C1CC1 + [H][H] → CC(C)C(C)O[N+](=O)[O-]	-155.4
CN(C)c1cscc1S + O[N+](=O)[O-] → CN(C)c1c(S)csc1[N+](=O)[O-] + O	-97.4
CN(C)c1cscc1S + ClCl → CN(C)c1c(S)csc1Cl + Cl	-99.0
CN(C)c1cscc1S + ClCl → CN(C)c1csc(Cl)c1S + Cl	-107.9
CN(C)c1cscc1S + ClCl → CN(CCl)c1cscc1S + Cl	-137.9
CN(C)c1cscc1S + O[N+](=O)[O-] → CN(C)c1csc([N+](=O)[O-])c1S + O	-112.5
COCC1C=C1C + Cl → COCC1CC1(C)Cl	-153.8
COCC1C=C1C + ClCl → COCC1(Cl)C=C1C + Cl	-147.8
COCC1C=C1C + Cl → COCC1C(C)C1Cl	-144.6
COCC1C=C1C + ClCl → COCC1C=C1CCl + Cl	-109.3
COCC1C=C1C + C → CC1=CC1C + COC	24.6
COCC1C=C1C + Br → COCC1C(C)C1Br	-152.5
COCC1C=C1C + BrBr → COCC1C(Br)C1(C)Br	-195.5
COCC1C=C1C + O → COCC1C(C)C1O	-127.6
CC(C)CCCF + ClCl → CC(C)CCC(F)Cl + Cl	-133.4
CC(C)CCCF + ClCl → CC(C)(Cl)CCCF + Cl	-142.8
CC(C)CCCF + C → CCCC(C)C + CF	26.0